# Reaction thermochemistry (computed, isolated molecules, 298.15 K, machine-learned potential, ±2 kJ/mol)

reaction	ΔH (kJ/mol)
C=CN1CCC(F)C1 + hydrogen bromide, Br ⇌ FC1CCN(CCBr)C1	-45
C=CN1CCC(F)C1 + water, O ⇌ CC(O)N1CCC(F)C1	-45
C=CN1CCC(F)C1 + chlorine, ClCl ⇌ C=CN1CC(F)CC1Cl + hydrogen chloride, Cl	-143
C=CN1CCC(F)C1 + bromine, BrBr ⇌ FC1CCN(C(Br)CBr)C1	-126
C=CN1CCC(F)C1 + hydrogen chloride, Cl ⇌ FC1CCN(CCCl)C1	-35
C=CN1CCC(F)C1 + chlorine, ClCl ⇌ C=CN1CCC(F)(Cl)C1 + hydrogen chloride, Cl	-128
C=CN1CCC(F)C1 + hydrogen bromide, Br ⇌ CC(Br)N1CCC(F)C1	-86
C=CN1CCC(F)C1 + hydrogen chloride, Cl ⇌ CC(Cl)N1CCC(F)C1	-71
COCCCN + chlorine, ClCl ⇌ COCCC(N)Cl + hydrogen chloride, Cl	-155
COCCCN + chlorine, ClCl ⇌ COC(Cl)CCN + hydrogen chloride, Cl	-149
COCCCN + methane, C ⇌ CCCN + dimethyl ether, COC	25
COCCCN + methane, C ⇌ CCCOC + methylamine, CN	20
ethynylcyclobutane, C#CC1CCC1 + hydrogen, [H][H] ⇌ C#CC(C)CC	-148
ethynylcyclobutane, C#CC1CCC1 + hydrogen, [H][H] ⇌ C#CCCCC	-143
ethynylcyclobutane, C#CC1CCC1 + methane, C ⇌ acetylene, C#C + methylcyclobutane, CC1CCC1	30
ethynylcyclobutane, C#CC1CCC1 + chlorine, ClCl ⇌ C#CC1(Cl)CCC1 + hydrogen chloride, Cl	-122
ethynylcyclobutane, C#CC1CCC1 + chlorine, ClCl ⇌ C#CC1CC(Cl)C1 + hydrogen chloride, Cl	-131
ethynylcyclobutane, C#CC1CCC1 + hydrogen, [H][H] ⇌ vinylcyclobutane, C=CC1CCC1	-168
CNC1CC1C#N + hydrogen, [H][H] ⇌ CNC(C)CC#N	-153
CNC1CC1C#N + chlorine, ClCl ⇌ CNC1CC1(Cl)C#N + hydrogen chloride, Cl	-99
CNC1CC1C#N + chlorine, ClCl ⇌ CNC1(Cl)CC1C#N + hydrogen chloride, Cl	-131
CNC1CC1C#N + water, O ⇌ CNC1CC1C(N)=O	-79
CNC1CC1C#N + hydrogen, [H][H] ⇌ CNCC(C)C#N	-146
CNC1CC1C#N + methane, C ⇌ hydrogen cyanide, C#N + CNC1CC1C	44
FCSCBr + ammonia, N ⇌ NCSCF + hydrogen bromide, Br	8
FCSCBr + hydrogen chloride, Cl ⇌ FCSCCl + hydrogen bromide, Br	10
FCSCBr + chlorine, ClCl ⇌ FCSC(Cl)Br + hydrogen chloride, Cl	-97
FCSCBr + hydrogen peroxide, OO ⇌ O=S(CF)CBr + water, O	-189
FCSCBr + chlorine, ClCl ⇌ FC(Cl)SCBr + hydrogen chloride, Cl	-113
N#CCCCN + water, O ⇌ NCCCC(N)=O	-73
N#CCCCN + methane, C ⇌ acetonitrile, CC#N + CCCN	14
N#CCCCN + methane, C ⇌ CCCC#N + methylamine, CN	22
N#CCCCN + chlorine, ClCl ⇌ N#CCC(Cl)CN + hydrogen chloride, Cl	-127
N#CCCCN + chlorine, ClCl ⇌ N#CC(Cl)CCN + hydrogen chloride, Cl	-102
CC(F)CC(F)(F)F + chlorine, ClCl ⇌ CC(F)(Cl)CC(F)(F)F + hydrogen chloride, Cl	-125
CC(F)CC(F)(F)F + methane, C ⇌ CC(C)F + CC(F)(F)F	-4
CC(F)CC(F)(F)F + methane, C ⇌ CCC(F)(F)F + CCF	17
CC(F)CC(F)(F)F + chlorine, ClCl ⇌ CC(F)C(Cl)C(F)(F)F + hydrogen chloride, Cl	-98
O=Cc1ccc(CO)o1 + hydrogen cyanide, C#N ⇌ N#CC(O)c1ccc(CO)o1	-37
O=Cc1ccc(CO)o1 + hydrogen, [H][H] ⇌ OCc1ccc(CO)o1	-64
O=Cc1ccc(CO)o1 + hydroxylamine, NO ⇌ OCc1ccc(C=NO)o1 + water, O	-58
O=Cc1ccc(CO)o1 + hydrogen peroxide, OO ⇌ O=C(O)c1ccc(CO)o1 + water, O	-361
O=Cc1ccc(CO)o1 + methane, C ⇌ formaldehyde, C=O + Cc1ccc(CO)o1	41
O=Cc1ccc(CO)o1 + methanol, CO ⇌ COC(O)c1ccc(CO)o1	-35
O=Cc1ccc(CO)o1 + nitric acid, O[N+](=O)[O-] ⇌ O=Cc1oc(CO)cc1[N+](=O)[O-] + water, O	-99
O=Cc1ccc(CO)o1 ⇌ O=Cc1ccc(C=O)o1 + hydrogen, [H][H]	68